Computed conformers (isolated molecules, atoms numbered as in the SMILES, hydrogens last, ±0.1 kcal/mol)

**CS(=O)(=O)CC(N)CS(C)(=O)=O**

conformer	shape	ΔE (kcal/mol)
1	C1-S2-C5-C6 -75°; S2-C5-C6-N7 -83°; C5-C6-N7-H19 172°; C5-C6-C8-S9 -80°; C6-C8-S9-C10 -179°; hydrogen bond N7-H···O3 2.25 Å	0.00
2	C1-S2-C5-C6 -120°; S2-C5-C6-N7 -61°; C5-C6-N7-H19 -167°; C5-C6-C8-S9 63°; C6-C8-S9-C10 170°; hydrogen bond N7-H···O4 2.26 Å	0.86
3	C1-S2-C5-C6 165°; S2-C5-C6-N7 -71°; C5-C6-N7-H19 -71°; C5-C6-C8-S9 158°; C6-C8-S9-C10 81°; hydrogen bond N7-H···O3 2.18 Å	1.12
4	C1-S2-C5-C6 177°; S2-C5-C6-N7 -64°; C5-C6-N7-H19 47°; C5-C6-C8-S9 73°; C6-C8-S9-C10 -170°; hydrogen bond N7-H···O3 2.25 Å	1.68
5	C1-S2-C5-C6 161°; S2-C5-C6-N7 -78°; C5-C6-N7-H19 65°; C5-C6-C8-S9 160°; C6-C8-S9-C10 -76°; hydrogen bond N7-H···O3 2.24 Å; hydrogen bond N7-H···O12 2.22 Å	2.01

**CSC[C@H](N)CC(=O)O**

conformer	shape	ΔE (kcal/mol)
1	C1-S2-C3-C4 -68°; S2-C3-C4-N5 -60°; C3-C4-N5-H16 45°; C3-C4-C6-C7 57°; C4-C6-C7-O8 -140°; hydrogen bond O9-H···N5 1.79 Å	0.00
2	C1-S2-C3-C4 166°; S2-C3-C4-N5 -67°; C3-C4-N5-H16 44°; C3-C4-C6-C7 57°; C4-C6-C7-O8 -139°; hydrogen bond O9-H···N5 1.79 Å	0.64
3	C1-S2-C3-C4 99°; S2-C3-C4-N5 -58°; C3-C4-N5-H16 61°; C3-C4-C6-C7 -174°; C4-C6-C7-O8 -4°; hydrogen bond N5-H···O8 2.30 Å	1.30
4	C1-S2-C3-C4 67°; S2-C3-C4-N5 -178°; C3-C4-N5-H16 -56°; C3-C4-C6-C7 66°; C4-C6-C7-O8 0°	1.56
5	C1-S2-C3-C4 67°; S2-C3-C4-N5 -175°; C3-C4-N5-H16 -53°; C3-C4-C6-C7 -170°; C4-C6-C7-O8 142°; hydrogen bond O9-H···N5 1.81 Å	2.02

**CSC[C@H](N)CCN**

conformer	shape	ΔE (kcal/mol)
1	C1-S2-C3-C4 -71°; S2-C3-C4-N5 -57°; C3-C4-N5-H15 -69°; C3-C4-C6-C7 -173°; C4-C6-C7-N8 -75°; hydrogen bond N8-H···N5 2.26 Å	0.00
2	C1-S2-C3-C4 97°; S2-C3-C4-N5 -57°; C3-C4-N5-H15 68°; C3-C4-C6-C7 -167°; C4-C6-C7-N8 -68°; hydrogen bond N5-H···N8 2.19 Å	0.50
3	C1-S2-C3-C4 -72°; S2-C3-C4-N5 -63°; C3-C4-N5-H15 58°; C3-C4-C6-C7 61°; C4-C6-C7-N8 73°; hydrogen bond N8-H···N5 2.25 Å	0.68
4	C1-S2-C3-C4 -70°; S2-C3-C4-N5 -57°; C3-C4-N5-H15 -65°; C3-C4-C6-C7 -168°; C4-C6-C7-N8 -72°; hydrogen bond N8-H···N5 2.29 Å	0.94
5	C1-S2-C3-C4 176°; S2-C3-C4-N5 -177°; C3-C4-N5-H15 -60°; C3-C4-C6-C7 50°; C4-C6-C7-N8 59°; hydrogen bond N5-H···N8 2.26 Å	1.35

**CSC[C@H](N)CCc1ccccc1**

conformer	shape	ΔE (kcal/mol)
1	C1-S2-C3-C4 -71°; S2-C3-C4-N5 -60°; C3-C4-N5-H20 -65°; C3-C4-C6-C7 -59°; C4-C6-C7-C8 -52°	0.00
2	C1-S2-C3-C4 -70°; S2-C3-C4-N5 -58°; C3-C4-N5-H20 -64°; C3-C4-C6-C7 -172°; C4-C6-C7-C8 -180°	0.19
3	C1-S2-C3-C4 -167°; S2-C3-C4-N5 69°; C3-C4-N5-H20 -56°; C3-C4-C6-C7 -54°; C4-C6-C7-C8 -56°	1.21
4	C1-S2-C3-C4 95°; S2-C3-C4-N5 61°; C3-C4-N5-H20 177°; C3-C4-C6-C7 -62°; C4-C6-C7-C8 -59°	1.41
5	C1-S2-C3-C4 -72°; S2-C3-C4-N5 -61°; C3-C4-N5-H20 52°; C3-C4-C6-C7 51°; C4-C6-C7-C8 62°	1.71

**CSC[C@H](N)CF**

conformer	shape	ΔE (kcal/mol)
1	C1-S2-C3-C4 -70°; S2-C3-C4-N5 -62°; C3-C4-N5-H14 58°; C3-C4-C6-F7 -177°	0.00
2	C1-S2-C3-C4 97°; S2-C3-C4-N5 -57°; C3-C4-N5-H14 68°; C3-C4-C6-F7 -177°	0.74
3	C1-S2-C3-C4 73°; S2-C3-C4-N5 -171°; C3-C4-N5-H14 -65°; C3-C4-C6-F7 64°	0.92
4	C1-S2-C3-C4 172°; S2-C3-C4-N5 -66°; C3-C4-N5-H14 -66°; C3-C4-C6-F7 62°	1.36
5	C1-S2-C3-C4 179°; S2-C3-C4-N5 -175°; C3-C4-N5-H14 68°; C3-C4-C6-F7 179°	1.51

**CSC[C@H](N)CN**

conformer	shape	ΔE (kcal/mol)
1	C1-S2-C3-C4 -67°; S2-C3-C4-N5 -61°; C3-C4-N5-H14 48°; C3-C4-C6-N7 176°; C4-C6-N7-H18 -78°	0.00
2	C1-S2-C3-C4 96°; S2-C3-C4-N5 -58°; C3-C4-N5-H14 73°; C3-C4-C6-N7 -177°; C4-C6-N7-H18 -167°	0.32
3	C1-S2-C3-C4 -67°; S2-C3-C4-N5 -61°; C3-C4-N5-H14 168°; C3-C4-C6-N7 62°; C4-C6-N7-H18 -74°	0.36
4	C1-S2-C3-C4 -74°; S2-C3-C4-N5 -64°; C3-C4-N5-H14 53°; C3-C4-C6-N7 -67°; C4-C6-N7-H18 169°	0.69
5	C1-S2-C3-C4 171°; S2-C3-C4-N5 -70°; C3-C4-N5-H14 -176°; C3-C4-C6-N7 -177°; C4-C6-N7-H18 76°	0.82